Tautomeric equilibria, calculated (isolated molecules, 298.15 K, ±0.4 kcal/mol)

tautomer A   tautomer B   ΔH (A to B) (kcal/mol)  ΔG (A to B) (kcal/mol)  B at equilibrium (%)
COC(O)=CNCN  COC(=O)CNCN  -23.0                   -24.1                   >99